Computed geometry (gas phase, Å, at the energy minimum)

**CC/C=C(/C#N)C1CC1, C8H11N**

Rotational constants (GHz): 2.054, 1.240, 0.850

20
CC/C=C(/C#N)C1CC1 C8H11N
C -2.5582 0.1541 0.0601
C -0.2878 -0.6377 0.9932
N -1.3019 -2.7147 2.1774
H -3.4273 0.7005 0.3902
C -1.2429 0.4739 0.7098
C 2.3298 0.0309 -1.3266
H 1.6033 -1.5097 0.9483
H -1.6529 1.9420 -0.9099
H 2.5653 0.8035 0.6651
H -1.2590 1.2607 1.4523
H 2.9008 0.8333 -1.7900
C -0.8330 -1.7932 1.6536
H 1.0903 1.3346 -0.1248
H 1.5356 -0.2629 -2.0116
C 1.0209 -0.6313 0.6923
C 1.7497 0.4802 0.0141
C -1.5040 0.8915 -0.7128
H 2.9919 -0.8246 -1.1970
H -0.9827 0.3483 -1.4867
H -2.7380 -0.8795 -0.1970

**NS(=O)(=O)[C@H]1CC[C@H](CCC2CCCC2)[C@@H](S(N)(=O)=O)C1, C13H26N2O4S2**

Rotational constants (GHz): 0.358, 0.151, 0.122

47
NS(=O)(=O)[C@H]1CC[C@H](CCC2CCCC2)[C@@H](S(N)(=O)=O)C1 C13H26N2O4S2
H -4.6124 -1.7188 1.2741
C 1.4112 -0.5315 2.0146
H -0.0512 -0.3435 -0.3243
H 0.8041 2.8381 -0.4226
N 2.1532 -2.1669 4.5869
N -3.6452 -1.9953 1.1912
C -0.8247 -1.6786 1.9266
H 1.5433 1.2050 0.7683
S 1.0051 -2.7563 3.5640
C 0.6450 0.5063 -4.2905
C 1.5540 1.7329 -4.4603
O -3.7017 0.1985 0.0875
C 0.7840 0.6905 1.3563
H 2.5357 1.4668 -4.8481
H -0.7966 0.0375 -2.6973
H -1.3804 2.2532 0.5640
C 0.0389 2.3810 -1.0552
H 1.1077 2.4269 -5.1724
C -0.2628 0.8861 -3.1252
O -2.2871 -1.6150 -0.8773
H -0.4926 3.2105 -1.5305
H 1.2713 3.4173 -3.1000
H -0.4731 -2.3536 1.1421
O -0.0331 -3.3278 4.3641
C -1.4400 -0.4347 1.2813
H -1.8085 1.3285 -0.8502
H -3.5338 -2.9459 0.8698
H 0.4497 1.3961 2.1248
C 0.3547 -1.2805 2.8087
H 1.8155 -1.1999 1.2515
C -0.4014 0.3435 0.4525
C 0.7043 1.5568 -2.1478
C -0.9695 1.6002 -0.2122
H 2.2320 -0.2327 2.6663
H -1.0083 1.6183 -3.4539
O 1.6712 -3.5182 2.5541
H -1.8796 0.2132 2.0455
H 1.2389 -0.3665 -4.0110
H -1.5687 -2.2011 2.5223
H 1.3057 0.7644 -1.6876
H 2.6463 2.4197 -2.6722
S -2.8274 -0.9209 0.2519
H 0.0056 -0.6751 3.6495
C 1.6284 2.3866 -3.0595
H 3.0724 -2.4980 4.3322
H 0.1011 0.2546 -5.1995
H 1.9189 -2.3718 5.5474